Calculated conformers (isolated molecules, atoms numbered as in the SMILES, hydrogens last, ±0.1 kcal/mol):

CCO[C@H]1CCCC[C@@H]1C(=O)Nc1ncsc1OC

{"conformer": "1", "shape": "C1-C2-O3-C4 180°; C2-O3-C4-C5 94°; C8-C9-C10-O11 -15°; C9-C10-N12-C13 169°; C10-N12-C13-N14 -127°; O3 on C4 equatorial; C10 on C9 equatorial; hydrogen bond N12-H···O3 2.04 Å", "delta_e_kcal_per_mol": 0.00}
{"conformer": "2", "shape": "C1-C2-O3-C4 82°; C2-O3-C4-C5 91°; C8-C9-C10-O11 -21°; C9-C10-N12-C13 173°; C10-N12-C13-N14 -129°; O3 on C4 equatorial; C10 on C9 equatorial; hydrogen bond N12-H···O3 2.19 Å", "delta_e_kcal_per_mol": 0.67}
{"conformer": "3", "shape": "C1-C2-O3-C4 179°; C2-O3-C4-C5 91°; C8-C9-C10-O11 -75°; C9-C10-N12-C13 -4°; C10-N12-C13-N14 -64°; O3 on C4 equatorial; C10 on C9 equatorial", "delta_e_kcal_per_mol": 2.23}
{"conformer": "4", "shape": "C1-C2-O3-C4 -72°; C2-O3-C4-C5 113°; C8-C9-C10-O11 -88°; C9-C10-N12-C13 -10°; C10-N12-C13-N14 -108°; O3 on C4 equatorial; C10 on C9 equatorial", "delta_e_kcal_per_mol": 3.68}
{"conformer": "5", "shape": "C1-C2-O3-C4 180°; C2-O3-C4-C5 100°; C8-C9-C10-O11 -95°; C9-C10-N12-C13 -4°; C10-N12-C13-N14 13°; O3 on C4 equatorial; C10 on C9 equatorial", "delta_e_kcal_per_mol": 4.97}

ClCBCCl

{"conformer": "1", "shape": "Cl1-C2-B3-C4 2°; C2-B3-C4-Cl5 -92°", "delta_e_kcal_per_mol": 0.00}
{"conformer": "2", "shape": "Cl1-C2-B3-C4 -93°; C2-B3-C4-Cl5 -92°", "delta_e_kcal_per_mol": 0.27}
{"conformer": "3", "shape": "Cl1-C2-B3-C4 0°; C2-B3-C4-Cl5 179°", "delta_e_kcal_per_mol": 1.52}
{"conformer": "4", "shape": "Cl1-C2-B3-C4 -179°; C2-B3-C4-Cl5 178°", "delta_e_kcal_per_mol": 4.08}

CNc1cncc(/C=N/O)c1

{"conformer": "1", "shape": "C1-N2-C3-C4 -165°; C6-C7-C8-N9 180°; C8-N9-O10-H19 180°", "delta_e_kcal_per_mol": 0.00}
{"conformer": "2", "shape": "C1-N2-C3-C4 -18°; C6-C7-C8-N9 178°; C8-N9-O10-H19 180°", "delta_e_kcal_per_mol": 0.64}
{"conformer": "3", "shape": "C1-N2-C3-C4 -164°; C6-C7-C8-N9 1°; C8-N9-O10-H19 180°", "delta_e_kcal_per_mol": 1.24}
{"conformer": "4", "shape": "C1-N2-C3-C4 -17°; C6-C7-C8-N9 1°; C8-N9-O10-H19 -180°", "delta_e_kcal_per_mol": 1.52}

CNc1cncc(/C=N\O)c1

{"conformer": "1", "shape": "C1-N2-C3-C4 -165°; C6-C7-C8-N9 179°; C8-N9-O10-H19 180°", "delta_e_kcal_per_mol": 0.00}
{"conformer": "2", "shape": "C1-N2-C3-C4 -17°; C6-C7-C8-N9 179°; C8-N9-O10-H19 180°", "delta_e_kcal_per_mol": 0.41}
{"conformer": "3", "shape": "C1-N2-C3-C4 -165°; C6-C7-C8-N9 -1°; C8-N9-O10-H19 -180°", "delta_e_kcal_per_mol": 1.11}
{"conformer": "4", "shape": "C1-N2-C3-C4 16°; C6-C7-C8-N9 0°; C8-N9-O10-H19 180°", "delta_e_kcal_per_mol": 1.54}

C#CCNC(=O)Cc1ccc(F)cc1

{"conformer": "1", "shape": "C2-C3-N4-C5 160°; C3-N4-C5-O6 0°; N4-C5-C7-C8 -3°; C5-C7-C8-C9 -88°", "delta_e_kcal_per_mol": 0.00}
{"conformer": "2", "shape": "C2-C3-N4-C5 151°; C3-N4-C5-O6 1°; N4-C5-C7-C8 -4°; C5-C7-C8-C9 -92°", "delta_e_kcal_per_mol": 0.05}
{"conformer": "3", "shape": "C2-C3-N4-C5 149°; C3-N4-C5-O6 0°; N4-C5-C7-C8 -14°; C5-C7-C8-C9 -84°", "delta_e_kcal_per_mol": 0.11}
{"conformer": "4", "shape": "C2-C3-N4-C5 -178°; C3-N4-C5-O6 -5°; N4-C5-C7-C8 -91°; C5-C7-C8-C9 -59°", "delta_e_kcal_per_mol": 0.91}

N#CC[C@H](O)/C=C/c1cccs1

{"conformer": "1", "shape": "C2-C3-C4-O5 -173°; C3-C4-O5-H16 -172°; C3-C4-C6-C7 -118°; C6-C7-C8-C9 -178°", "delta_e_kcal_per_mol": 0.00}
{"conformer": "2", "shape": "C2-C3-C4-O5 68°; C3-C4-O5-H16 -166°; C3-C4-C6-C7 -121°; C6-C7-C8-C9 -179°", "delta_e_kcal_per_mol": 0.45}
{"conformer": "3", "shape": "C2-C3-C4-O5 -64°; C3-C4-O5-H16 -179°; C3-C4-C6-C7 -121°; C6-C7-C8-C9 179°", "delta_e_kcal_per_mol": 0.78}
{"conformer": "4", "shape": "C2-C3-C4-O5 60°; C3-C4-O5-H16 -74°; C3-C4-C6-C7 0°; C6-C7-C8-C9 -177°", "delta_e_kcal_per_mol": 0.89}
{"conformer": "5", "shape": "C2-C3-C4-O5 69°; C3-C4-O5-H16 -167°; C3-C4-C6-C7 -121°; C6-C7-C8-C9 0°", "delta_e_kcal_per_mol": 1.29}